## Calculated geometry (isolated molecules, Å, at the energy minimum)

39
C11H24ClN2P
H -2.4334 -1.9628 2.6435
H -0.2442 0.8700 -1.8652
H 2.0499 0.1812 -1.1197
H -0.9258 -0.4536 -0.9654
C -0.0543 1.1268 0.2589
H 1.9766 -0.5519 1.4816
H 0.2509 -1.3116 3.6011
H 0.4056 -1.7036 -2.8486
C 1.2246 -0.5330 -1.2424
C -2.5693 2.0834 -0.7136
Cl 0.2919 1.2630 2.9460
C -0.2302 3.5268 -1.2694
C -0.4644 0.4066 1.5521
P -1.0608 2.6969 0.1429
N 2.4516 -1.6812 -3.1650
H 2.4562 -2.0990 -0.4643
H -1.5360 0.5214 1.7203
H -2.0495 -0.5106 3.5851
C 1.2427 -1.0165 -2.6975
N -0.3849 -1.7057 2.9178
H 3.2590 -1.0884 -3.0223
H -0.7918 -1.5811 0.9194
H 0.7727 3.8312 -0.9710
H -3.1094 1.3920 -0.0662
H -3.2233 2.9352 -0.8981
H -2.3593 1.5924 -1.6640
C -1.7530 -1.5468 3.3875
C -0.1155 -1.0899 1.6276
H 2.6184 -2.5325 -2.6468
H -0.1647 2.9062 -2.1641
H 1.0629 -0.1613 -3.3526
C 1.3227 -1.3827 1.2019
H 0.9726 1.4777 0.3979
H -1.8798 -2.1138 4.3072
H -0.7910 4.4278 -1.5169
H 1.6514 -2.2522 1.7711
C -0.0772 0.2361 -0.9916
H 0.7513 -2.4994 -0.5320
C 1.4571 -1.6972 -0.2850

Structure: CN[C@@H]1CC[C@@H](CN)C[C@@H](P(C)C)[C@@H]1Cl